One bond to hydrogen stretched or pressed: calculated positions (Å) and forces (eV/Å, ±0.009); atoms in the order of the SMILES, hydrogens last

molecule,bond,relaxed length (Å),length (Å),"force on H, away from its neighbour (eV/Å)",energy above the relaxed shape (eV)
O=C/C=C/[C@H]([SiH3])C=O,C4–H11,1.085,0.997,3.870,0.155
C=C[C@H]1O[C@H]1SC,C7–H15,1.088,1.306,-3.929,0.526
C=CCOC(=O)Cc1ccc([N+](=O)[O-])cc1,C15–H26,1.078,0.993,3.940,0.155
NC1=C[C@H]([C@H]2CO2)C1,N1–H10,1.005,1.106,-3.345,0.186
O[C@H](/C=C\Oc1ccccc1)Oc1ccccc1,C3–H21,1.080,0.994,3.926,0.156
C#CC=C=CBr,C1–H7,1.062,1.274,-4.799,0.621
OB(O)/C=C\C=N\c1ccccc1,C12–H22,1.080,0.993,3.944,0.158
CS(=O)(=O)/C=C/C(=O)CO,C9–H17,1.095,1.008,3.634,0.148

# O=C/C=C/[C@H]([SiH3])C=O

16
positions, forces
O 0.673 3.414 -2.024 0.004 0.027 -0.015
C 0.842 2.247 -1.750 -0.016 -0.051 0.037
C -0.066 1.463 -0.906 -0.062 0.005 0.029
C 0.200 0.175 -0.648 -3.047 1.574 1.399
C -0.633 -0.710 0.210 -0.055 0.024 0.035
Si -0.020 -0.530 2.007 -0.016 -0.009 -0.010
C -0.552 -2.161 -0.162 -0.019 0.019 0.014
O 0.353 -2.650 -0.793 0.024 0.010 -0.016
H 1.719 1.693 -2.132 0.011 0.006 -0.011
H -0.941 1.970 -0.519 -0.005 0.018 -0.002
H 1.022 -0.241 -1.029 3.189 -1.613 -1.485
H -1.681 -0.398 0.229 -0.007 -0.010 0.016
H -0.345 0.834 2.454 0.003 0.003 0.001
H -0.701 -1.526 2.857 -0.002 -0.003 0.003
H 1.434 -0.757 2.021 0.004 0.002 0.002
H -1.377 -2.787 0.217 -0.007 -0.003 0.004

# C=C[C@H]1O[C@H]1SC

15
positions, forces
C 1.414 -2.747 0.058 0.023 0.011 0.011
C 0.688 -1.676 -0.260 -0.014 0.023 0.005
C 1.142 -0.307 0.042 -0.004 -0.031 0.003
O 0.843 0.707 -0.933 0.009 0.003 0.001
C 0.214 0.791 0.343 0.000 -0.046 -0.026
S -1.530 0.510 0.453 0.012 0.184 0.007
C -2.069 2.137 -0.107 1.259 2.317 2.205
H 2.376 -2.649 0.545 -0.014 0.001 -0.007
H 1.064 -3.746 -0.154 -0.001 -0.015 -0.009
H -0.269 -1.772 -0.754 0.002 0.001 -0.002
H 2.139 -0.232 0.463 0.004 0.003 -0.002
H 0.573 1.614 0.951 -0.029 0.025 0.010
H -3.156 2.140 -0.077 0.034 0.129 0.130
H -1.735 2.315 -1.126 0.103 0.146 0.114
H -1.618 3.071 0.686 -1.384 -2.752 -2.440

# C=CCOC(=O)Cc1ccc([N+](=O)[O-])cc1

27
positions, forces
C 0.370 -3.907 0.821 -0.030 0.037 -0.046
C -0.388 -3.115 0.065 0.018 -0.022 0.066
C -0.204 -2.995 -1.409 0.006 -0.008 -0.026
O 0.150 -1.642 -1.781 0.005 0.006 0.002
C -0.873 -0.778 -1.827 -0.012 -0.010 0.001
O -2.023 -1.074 -1.626 0.000 0.006 -0.001
C -0.389 0.626 -2.104 -0.038 0.015 0.005
C -0.084 1.310 -0.794 0.030 -0.017 -0.042
C -1.129 1.715 0.038 -0.007 0.011 0.013
C -0.867 2.316 1.260 -0.008 0.010 0.025
C 0.455 2.504 1.633 -0.058 -0.013 -0.035
N 0.744 3.140 2.925 0.000 -0.010 -0.005
O -0.207 3.456 3.625 0.014 0.004 -0.007
O 1.917 3.313 3.221 -0.017 -0.014 -0.028
C 1.515 2.113 0.831 -3.582 -0.570 -1.118
C 1.233 1.509 -0.387 -0.087 0.020 0.018
H 0.207 -3.996 1.885 -0.007 -0.003 0.019
H 1.169 -4.495 0.390 0.019 -0.008 -0.002
H -1.189 -2.532 0.502 0.006 -0.006 -0.011
H 0.629 -3.603 -1.750 -0.007 0.008 0.003
H -1.111 -3.269 -1.945 -0.007 -0.002 -0.004
H -1.188 1.149 -2.626 0.021 -0.013 0.004
H 0.499 0.593 -2.729 0.012 0.003 -0.009
H -2.151 1.550 -0.272 -0.001 -0.004 0.001
H -1.658 2.638 1.918 0.000 -0.008 -0.009
H 2.447 2.267 1.137 3.708 0.598 1.189
H 2.044 1.191 -1.027 0.020 -0.010 -0.003

# NC1=C[C@H]([C@H]2CO2)C1

17
positions, forces
N 0.209 -2.109 -2.204 1.591 1.122 -2.469
C 0.159 -1.269 -1.112 0.065 0.075 -0.148
C -0.634 -1.122 -0.034 -0.029 -0.004 0.039
C 0.249 -0.047 0.576 0.014 -0.011 0.026
C -0.365 1.309 0.708 -0.013 -0.001 0.004
C -0.770 1.844 2.006 -0.021 0.009 -0.011
O 0.425 2.304 1.367 0.011 0.001 0.006
C 1.163 -0.234 -0.680 0.008 -0.043 0.031
H -0.656 -2.569 -2.435 -0.011 0.040 -0.102
H 0.712 -1.686 -3.093 -1.607 -1.213 2.673
H -1.542 -1.599 0.304 0.000 0.006 -0.009
H 0.747 -0.312 1.511 -0.002 0.005 -0.014
H -0.881 1.674 -0.176 -0.002 -0.002 -0.006
H -0.607 1.243 2.892 0.005 -0.004 0.011
H -1.566 2.576 2.066 0.010 -0.005 -0.006
H 1.241 0.650 -1.314 -0.001 0.017 -0.021
H 2.161 -0.615 -0.463 -0.019 0.006 -0.007

# O[C@H](/C=C\Oc1ccccc1)Oc1ccccc1

32
positions, forces
O -0.685 0.913 0.662 -0.009 -0.006 0.005
C -0.292 -0.206 1.388 0.001 0.066 -0.042
C 1.160 -0.562 1.251 -1.573 1.883 -2.883
C 1.931 -0.315 0.197 -0.049 0.037 -0.061
O 1.437 0.247 -0.953 0.027 -0.005 0.008
C 2.314 1.006 -1.702 -0.001 -0.001 -0.033
C 3.322 1.759 -1.116 -0.002 0.017 0.008
C 4.149 2.527 -1.932 0.021 0.002 0.003
C 3.964 2.545 -3.308 -0.026 -0.009 0.005
C 2.939 1.792 -3.876 -0.002 -0.007 0.018
C 2.112 1.016 -3.076 -0.001 0.004 0.022
O -1.011 -1.372 1.017 0.012 -0.019 -0.006
C -2.312 -1.469 1.435 -0.045 0.021 0.027
C -2.890 -2.731 1.311 0.056 -0.023 -0.024
C -4.199 -2.936 1.716 -0.024 -0.004 0.007
C -4.943 -1.888 2.253 -0.041 0.002 0.010
C -4.362 -0.632 2.365 -0.009 0.005 0.011
C -3.050 -0.407 1.954 0.011 -0.021 -0.015
H -0.274 0.857 -0.208 -0.003 0.004 -0.002
H -0.521 0.021 2.431 0.006 -0.013 -0.014
H 1.573 -1.059 2.006 1.621 -1.956 2.993
H 2.977 -0.589 0.158 -0.012 0.004 -0.001
H 3.442 1.769 -0.042 0.001 -0.008 -0.003
H 4.934 3.119 -1.483 -0.010 -0.007 -0.001
H 4.605 3.146 -3.934 0.017 0.008 -0.011
H 2.787 1.803 -4.945 -0.002 0.000 -0.013
H 1.315 0.418 -3.495 0.005 0.004 -0.003
H -2.295 -3.535 0.900 -0.014 0.021 0.011
H -4.638 -3.919 1.618 0.004 0.005 0.002
H -5.963 -2.048 2.572 0.035 0.003 -0.013
H -4.933 0.193 2.766 0.005 -0.006 -0.005
H -2.630 0.585 2.005 0.000 0.001 0.000

# C#CC=C=CBr

9
positions, forces
C 0.910 0.064 2.493 0.951 -1.315 4.615
C 0.666 0.379 1.354 -0.008 0.016 -0.053
C 0.410 0.789 0.015 -0.020 0.001 -0.043
C -0.354 0.110 -0.815 0.006 -0.002 -0.012
C -1.094 -0.548 -1.654 0.013 -0.005 0.007
Br -0.368 -1.880 -2.790 -0.007 0.012 0.010
H 1.157 -0.279 3.695 -0.935 1.291 -4.527
H 0.869 1.710 -0.327 0.003 0.003 0.003
H -2.156 -0.405 -1.771 -0.003 -0.001 0.000

# OB(O)/C=C\C=N\c1ccccc1

23
positions, forces
O -2.067 -2.550 1.058 0.013 0.001 0.026
B -2.633 -2.581 -0.186 -0.023 -0.014 -0.048
O -2.899 -3.793 -0.737 0.002 0.031 -0.001
C -3.032 -1.301 -0.996 0.012 0.003 0.015
C -2.309 -0.173 -1.135 -0.020 0.008 -0.021
C -0.973 0.019 -0.590 0.007 0.021 0.001
N -0.388 1.152 -0.701 0.002 -0.017 0.003
C 0.893 1.298 -0.129 -0.005 -0.009 0.010
C 1.828 2.069 -0.822 -0.017 -0.025 0.027
C 3.104 2.246 -0.307 0.038 0.019 -0.006
C 3.452 1.685 0.918 -0.055 0.030 -0.067
C 2.513 0.945 1.627 -0.878 1.471 -3.376
C 1.239 0.749 1.108 -0.031 0.039 -0.087
H -1.997 -1.664 1.414 0.000 -0.006 0.003
H -2.650 -4.514 -0.155 0.002 -0.009 0.009
H -3.988 -1.328 -1.510 0.000 -0.002 -0.001
H -2.687 0.668 -1.705 0.010 -0.017 0.011
H -0.478 -0.836 -0.119 -0.001 0.001 0.000
H 1.536 2.511 -1.763 -0.004 0.007 -0.015
H 3.825 2.833 -0.858 0.003 0.001 -0.005
H 4.441 1.838 1.325 0.006 -0.005 0.001
H 2.747 0.559 2.512 0.932 -1.530 3.514
H 0.502 0.196 1.676 0.007 0.002 0.008

# CS(=O)(=O)/C=C/C(=O)CO

18
positions, forces
C 1.083 -2.762 1.301 -0.006 0.008 -0.027
S 1.267 -1.040 1.634 0.028 -0.003 -0.036
O 1.069 -0.831 3.035 -0.003 0.005 0.037
O 2.460 -0.581 0.987 -0.013 -0.003 0.002
C -0.114 -0.332 0.804 -0.011 -0.003 0.003
C 0.072 0.534 -0.189 0.023 -0.007 -0.015
C -1.086 1.189 -0.854 -0.057 0.062 0.051
O -2.237 0.928 -0.572 0.013 -0.011 0.006
C -0.772 2.210 -1.917 -1.821 1.463 2.465
O -1.931 2.746 -2.474 -0.114 0.023 -0.027
H 1.151 -2.928 0.229 -0.001 0.001 0.013
H 0.132 -3.102 1.701 -0.007 -0.005 0.000
H 1.905 -3.252 1.816 0.012 -0.004 0.014
H -1.097 -0.589 1.178 -0.004 -0.001 -0.001
H 1.076 0.777 -0.517 -0.008 -0.006 0.009
H -0.153 2.991 -1.462 -0.045 0.039 0.079
H -0.206 1.761 -2.620 2.013 -1.587 -2.576
H -2.669 2.321 -2.017 0.002 0.028 0.002